**Calculated isomers (isolated molecules, 298.15 K)**

C15H18O (±1.1 kJ/mol)

isomer                           relative enthalpy (kJ/mol)
C=C[C@@H](O/C=C/Cc1ccccc1)C1CC1  1
C=C[C@@H](O/C=C\Cc1ccccc1)C1CC1  0

C13H13NO (±3 kJ/mol)

isomer                          relative enthalpy (kJ/mol)
C#C[C@@H](NC(=O)c1ccccc1)C1CC1  222
C#Cc1cccc(C(=O)NCC2CC2)c1       207
C=C/C=C(/C(=O)C1CC1)c1ccncc1    193
C=C/C=C(\CC=C)C(=O)c1ccncc1     185
C=C/C=C(/C(=O)CC=C)c1ccncc1     182
C=C/C=C(/C(=C)C)C(=O)c1ccncc1   169
C#CN1C[C@@H](Cc2ccccc2)CC1=O    156
C=C/C=C(/C(=O)C=C)c1ccc(N)cc1   146
C#C[C@@H]1CC(=O)N(Cc2ccccc2)C1  131
OC[C@@H](c1ccccc1)c1ccncc1      32
N[C@@H](Oc1ccccc1)c1ccccc1      25
Nc1ccc([C@@H](O)c2ccccc2)cc1    0

C2H6N2O (±0.6 kJ/mol)

isomer            relative enthalpy (kJ/mol)
C/[N+]([O-])=C\N  43
C/[N+]([O-])=C/N  0

C8H10O2 (±0.8 kJ/mol)

isomer                 relative enthalpy (kJ/mol)
C=C(/C=C\C(=O)O)C1CC1  26
C=C(/C=C/C(=O)O)C1CC1  0

C7H10S (±0.8 kJ/mol)

isomer                 relative enthalpy (kJ/mol)
C#C[C@@H]1CCC[C@@H]1S  2
C#C[C@@H]1CCC[C@H]1S   0

C10H12O (±2 kJ/mol)

isomer                  relative enthalpy (kJ/mol)
C=CC(=C)CO/C=C/C#CC     361
CC#CC[C@@H](C#CC)CC=O   345
C#CC/C=C(/C(C)=O)C1CC1  326
COc1ccc(C2CC2)cc1       139
COC/C=C/c1ccccc1        121
O/C=C\CCc1ccccc1        66
C/C(O)=C/Cc1ccccc1      50
CC(=O)Cc1ccc(C)cc1      0

C16H26Br2Cl2FNO (±1.4 kJ/mol)

isomer                                                                      relative enthalpy (kJ/mol)
CC(C)[C@@H](Cl)[C@@]12[C@H](Br)[C@]1(C(C)C)[C@@](F)(N(C)CCl)C[C@]2(Br)CO    43
CC(C)[C@@H](Cl)[C@@]12[C@H](Br)[C@]1(C(C)C)[C@](F)(N(C)CCl)C[C@@]2(Br)CO    4
CC(C)[C@@H](Cl)[C@@]12[C@@H](Br)[C@]1(C(C)C)[C@](F)(N(C)CCl)C[C@]2(Br)CO    1
CC(C)[C@@H](Cl)[C@@]12[C@@H](Br)[C@]1(C(C)C)[C@@](F)(N(C)CCl)C[C@@]2(Br)CO  0

C4H6BrNO2 (±0.8 kJ/mol)

isomer                      relative enthalpy (kJ/mol)
N[C@@H]1C[C@H](Br)C(=O)O1   3
N[C@@H]1C[C@@H](Br)C(=O)O1  0